## Electron affinities of radicals (calculated, gas phase, 298.15 K, from a machine-learned potential, ±2 kJ/mol)

radical: anion; electron affinity (kJ/mol)
- N#C[CH]CN=CC1CCC1: N#C[CH-]CN=CC1CCC1; 166